**Conformers, computed (gas phase, atoms numbered as in the SMILES, hydrogens last, ±0.004 eV)**

CC(=O)OC/N=C/C#N:

conformer  shape                                                  ΔE (eV)
1          C1-C2-O4-C5 -180°; C2-O4-C5-N6 179°; O4-C5-N6-C7 0°    0.000
2          C1-C2-O4-C5 177°; C2-O4-C5-N6 -79°; O4-C5-N6-C7 121°   0.044
3          C1-C2-O4-C5 -180°; C2-O4-C5-N6 179°; O4-C5-N6-C7 179°  0.151
4          C1-C2-O4-C5 2°; C2-O4-C5-N6 -180°; O4-C5-N6-C7 0°      0.295

CC(=O)OC/N=C\C#N:

conformer  shape                                                   ΔE (eV)
1          C1-C2-O4-C5 -177°; C2-O4-C5-N6 -89°; O4-C5-N6-C7 3°     0.000
2          C1-C2-O4-C5 177°; C2-O4-C5-N6 -75°; O4-C5-N6-C7 160°    0.040
3          C1-C2-O4-C5 180°; C2-O4-C5-N6 -179°; O4-C5-N6-C7 -179°  0.101

COC[C@@H](O)CO:

conformer  shape                                                                                                                                                      ΔE (eV)
1          C1-O2-C3-C4 -175°; O2-C3-C4-O5 55°; C3-C4-O5-H14 -41°; C3-C4-C6-O7 -62°; C4-C6-O7-H17 -51°; hydrogen bond O5-H···O2 2.19 Å                                 0.000
2          C1-O2-C3-C4 175°; O2-C3-C4-O5 -73°; C3-C4-O5-H14 91°; C3-C4-C6-O7 -76°; C4-C6-O7-H17 59°; hydrogen bond O5-H···O7 2.17 Å; hydrogen bond O7-H···O2 1.98 Å   0.005
3          C1-O2-C3-C4 -176°; O2-C3-C4-O5 58°; C3-C4-O5-H14 -51°; C3-C4-C6-O7 -179°; C4-C6-O7-H17 49°                                                                 0.028
4          C1-O2-C3-C4 175°; O2-C3-C4-O5 -56°; C3-C4-O5-H14 42°; C3-C4-C6-O7 -179°; C4-C6-O7-H17 46°; hydrogen bond O5-H···O2 2.21 Å; hydrogen bond O7-H···O5 2.27 Å  0.038
5          C1-O2-C3-C4 80°; O2-C3-C4-O5 53°; C3-C4-O5-H14 -39°; C3-C4-C6-O7 -178°; C4-C6-O7-H17 50°; hydrogen bond O5-H···O2 2.23 Å                                   0.081

C[C@@H](B(O)O)[C@H]1S[C@@](O)(C#N)[C@@]1(C(=O)n1cncn1)N(C)C:

conformer  shape                                                                                                                        ΔE (eV)
1          C1-C2-B3-O4 164°; C2-B3-O4-H27 180°; C2-B3-O5-H28 5°; C1-C2-C6-S7 -65°; S7-C8-O9-H30 -80°; hydrogen bond O9-H···O14 1.78 Å   0.000
2          C1-C2-B3-O4 -167°; C2-B3-O4-H27 -13°; C2-B3-O5-H28 180°; C1-C2-C6-S7 65°; S7-C8-O9-H30 41°; hydrogen bond O4-H···N20 1.92 Å  0.182
3          C1-C2-B3-O4 61°; C2-B3-O4-H27 -2°; C2-B3-O5-H28 -8°; C1-C2-C6-S7 65°; S7-C8-O9-H30 75°                                       0.206
4          C1-C2-B3-O4 11°; C2-B3-O4-H27 -173°; C2-B3-O5-H28 -8°; C1-C2-C6-S7 148°; S7-C8-O9-H30 70°                                    0.302
5          C1-C2-B3-O4 -121°; C2-B3-O4-H27 -180°; C2-B3-O5-H28 176°; C1-C2-C6-S7 44°; S7-C8-O9-H30 53°                                  0.450